Bond dissociation enthalpies, calculated (gas phase, 298.15 K, some bonds left out, ±0.5 kcal/mol)

**CC(=O)NCC=CCC1CC1**

| bond | radicals formed | bond dissociation enthalpy (kcal/mol) |
| --- | --- | --- |
| C-H | CC(=O)N[CH]C=CCC1CC1 + [H] | 80.0 |
| C-N | CC([NH])=O + [CH2]C=CCC1CC1 | 80.7 |
| C-H | CC(=O)NCC=C[CH]C1CC1 + [H] | 83.1 |
| C-C | [CH2]C=CCNC(C)=O + [CH]1CC1 | 84.2 |
| C-C | [CH3] + O=[C]NCC=CCC1CC1 | 87.9 |
| C-C | [CH2]NC(C)=O + [CH]=CCC1CC1 | 94.5 |
| C-N | C[C]=O + [NH]CC=CCC1CC1 | 96.7 |
| C-C | [CH]=CCNC(C)=O + [CH2]C1CC1 | 98.2 |
| C-H | [CH2]C(=O)NCC=CCC1CC1 + [H] | 98.5 |
| C-H | CC(=O)NCC=CC[C]1CC1 + [H] | 106.8 |
| N-H | CC(=O)[N]CC=CCC1CC1 + [H] | 107.4 |
| C-H | CC(=O)NCC=[C]CC1CC1 + [H] | 108.2 |
| C-H | CC(=O)NCC=CCC1[CH]C1 + [H] | 108.9 |
| C-H | CC(=O)NC[C]=CCC1CC1 + [H] | 109.8 |

**CC(=O)NCC=CCC=O**

| bond | radicals formed | bond dissociation enthalpy (kcal/mol) |
| --- | --- | --- |
| C-C | [CH2]C=CCNC(C)=O + [CH]=O | 69.3 |
| C-H | CC(=O)NCC=C[CH]C=O + [H] | 80.1 |
| C-H | CC(=O)N[CH]C=CCC=O + [H] | 80.2 |
| C-N | CC([NH])=O + [CH2]C=CCC=O | 81.4 |
| C-C | [CH3] + O=[C]NCC=CCC=O | 88.2 |
| C-H | CC(=O)NCC=CC[C]=O + [H] | 89.5 |
| C-C | [CH]=CCNC(C)=O + [CH2]C=O | 94.3 |
| C-C | [CH2]NC(C)=O + [CH]=CCC=O | 95.1 |
| C-N | C[C]=O + [NH]CC=CCC=O | 97.2 |
| C-H | [CH2]C(=O)NCC=CCC=O + [H] | 98.7 |
| C-H | CC(=O)NCC=[C]CC=O + [H] | 108.3 |
| N-H | CC(=O)[N]CC=CCC=O + [H] | 108.8 |
| C-H | CC(=O)NC[C]=CCC=O + [H] | 109.1 |

**CC(=O)NCC=CCCc1ccccc1**

| bond | radicals formed | bond dissociation enthalpy (kcal/mol) |
| --- | --- | --- |
| C-C | [CH2]C=CCNC(C)=O + [CH2]c1ccccc1 | 65.9 |
| C-H | CC(=O)N[CH]C=CCCc1ccccc1 + [H] | 82.3 |
| C-N | CC([NH])=O + [CH2]C=CCCc1ccccc1 | 83.5 |
| C-C | [CH3] + O=[C]NCC=CCCc1ccccc1 | 88.3 |
| C-H | CC(=O)NCC=C[CH]Cc1ccccc1 + [H] | 88.6 |
| C-H | CC(=O)NCC=CC[CH]c1ccccc1 + [H] | 91.2 |
| C-C | [CH2]NC(C)=O + [CH]=CCCc1ccccc1 | 97.2 |
| C-N | C[C]=O + [NH]CC=CCCc1ccccc1 | 99.2 |
| C-H | [CH2]C(=O)NCC=CCCc1ccccc1 + [H] | 99.3 |
| C-C | [CH]=CCNC(C)=O + [CH2]Cc1ccccc1 | 104.3 |
| C-C | [CH2]CC=CCNC(C)=O + [c]1ccccc1 | 105.8 |
| C-H | CC(=O)NCC=[C]CCc1ccccc1 + [H] | 107.5 |
| C-H | CC(=O)NC[C]=CCCc1ccccc1 + [H] | 109.1 |
| N-H | CC(=O)[N]CC=CCCc1ccccc1 + [H] | 109.6 |
| C-H | CC(=O)NCC=CCCc1[c]cccc1 + [H] | 112.6 |
| C-H | CC(=O)NCC=CCCc1c[c]ccc1 + [H] | 112.8 |
| C-H | CC(=O)NCC=CCCc1cc[c]cc1 + [H] | 113.0 |

**CC(=O)NCC=CCF**

| bond | radicals formed | bond dissociation enthalpy (kcal/mol) |
| --- | --- | --- |
| C-H | CC(=O)N[CH]C=CCF + [H] | 78.9 |
| C-N | CC([NH])=O + [CH2]C=CCF | 80.8 |
| C-H | CC(=O)NCC=C[CH]F + [H] | 85.6 |
| C-C | [CH3] + O=[C]NCC=CCF | 88.5 |
| C-C | [CH2]NC(C)=O + [CH]=CCF | 95.0 |
| C-N | C[C]=O + [NH]CC=CCF | 96.1 |
| C-F | [CH2]C=CCNC(C)=O + [F] | 97.6 |
| C-H | [CH2]C(=O)NCC=CCF + [H] | 98.5 |
| C-C | [CH]=CCNC(C)=O + [CH2]F | 102.4 |
| N-H | CC(=O)[N]CC=CCF + [H] | 108.2 |
| C-H | CC(=O)NC[C]=CCF + [H] | 109.6 |
| C-H | CC(=O)NCC=[C]CF + [H] | 110.2 |

**CC(=O)NCC=CCN(C)C**

| bond | radicals formed | bond dissociation enthalpy (kcal/mol) |
| --- | --- | --- |
| C-N | [CH2]C=CCNC(C)=O + C[N]C | 65.9 |
| C-N | C[N]CC=CCNC(C)=O + [CH3] | 79.6 |
| C-N | CC([NH])=O + [CH2]C=CCN(C)C | 81.2 |
| C-H | CC(=O)NCC=C[CH]N(C)C + [H] | 82.2 |
| C-C | [CH3] + CN(C)CC=CCN[C]=O | 87.9 |
| C-H | [CH2]N(C)CC=CCNC(C)=O + [H] | 93.2 |
| C-C | [CH]=CCNC(C)=O + [CH2]N(C)C | 93.6 |
| C-C | [CH2]NC(C)=O + [CH]=CCN(C)C | 95.1 |
| C-N | C[C]=O + CN(C)CC=CC[NH] | 97.4 |
| C-H | [CH2]C(=O)NCC=CCN(C)C + [H] | 99.1 |
| C-H | CC(=O)NCC=[C]CN(C)C + [H] | 107.5 |
| C-H | CC(=O)NC[C]=CCN(C)C + [H] | 108.3 |
| N-H | CC(=O)[N]CC=CCN(C)C + [H] | 108.5 |

**CC(=O)NCC=CCNC(C)=O**

| bond | radicals formed | bond dissociation enthalpy (kcal/mol) |
| --- | --- | --- |
| C-H | CC(=O)N[CH]C=CCNC(C)=O + [H] | 83.3 |
| C-N | CC([NH])=O + [CH2]C=CCNC(C)=O | 83.8 |
| C-C | [CH3] + CC(=O)NCC=CCN[C]=O | 88.2 |
| C-C | [CH2]NC(C)=O + [CH]=CCNC(C)=O | 97.3 |
| C-N | C[C]=O + CC(=O)NCC=CC[NH] | 99.6 |
| C-H | [CH2]C(=O)NCC=CCNC(C)=O + [H] | 101.2 |
| C-H | CC(=O)NC[C]=CCNC(C)=O + [H] | 108.5 |
| N-H | CC(=O)[N]CC=CCNC(C)=O + [H] | 109.1 |